Reaction energies (calculated, gas phase, 298.15 K, ±2 to 5 kJ/mol)

reaction	type	ΔH (kJ/mol)	Gibbs energy of reaction (kJ/mol)	log10 K
O=C1CC(S)CCN1C1CC1 + ClCl (chlorine) = O=C1C(Cl)C(S)CCN1C1CC1 + Cl (hydrogen chloride)	chlorination of a saturated carbon	-112	-110	19.2
O=C1CC(S)CCN1C1CC1 + [H][H] (hydrogen) = CC(C)N1CCC(S)CC1=O	opening of the three-membered ring with hydrogen	-165	-133	23.3
O=C1CC(S)CCN1C1CC1 + ClCl (chlorine) = O=C1CC(S)CC(Cl)N1C1CC1 + Cl (hydrogen chloride)	chlorination of a saturated carbon	-142	-139	24.4
O=C1CC(S)CCN1C1CC1 + [H][H] (hydrogen) = CCCN1CCC(S)CC1=O	opening of the three-membered ring with hydrogen	-160	-128	22.4
C=CCC(S)=NO + Br (hydrogen bromide) = ON=C(S)CCCBr	addition of hydrogen bromide to the C=C bond	-74	-27	4.7
C=CCC(S)=NO + BrBr (bromine) = ON=C(S)CC(Br)CBr	addition of bromine to the C=C bond	-122	-73	12.7
C=CCC(S)=NO + C=CC=C (1,3-butadiene) = ON=C(S)CC1CC=CCC1	Diels-Alder reaction with 1,3-butadiene	-171	-108	18.9
C=CCC(S)=NO + [H][H] (hydrogen) = CCCC(S)=NO	hydrogenation of the C=C bond	-130	-93	16.2
O=C(Cc1ccccc1)SCCc1ccccc1 + C (methane) = CC(=O)SCCc1ccccc1 + Cc1ccccc1 (toluene)	exchange of groups with methane	16	-5	0.8
O=C(Cc1ccccc1)SCCc1ccccc1 + ClCl (chlorine) = O=C(Cc1ccccc1)SCC(Cl)c1ccccc1 + Cl (hydrogen chloride)	chlorination of a saturated carbon	-115	-114	19.9
O=C(Cc1ccccc1)SCCc1ccccc1 + O[N+](=O)[O-] (nitric acid) = O=C(Cc1ccccc1)SCCc1ccccc1[N+](=O)[O-] + O (water)	nitration of the aromatic ring with nitric acid	-116	-109	19.1
O=C(Cc1ccccc1)SCCc1ccccc1 + C (methane) = CCc1ccccc1 (ethylbenzene) + O=CSCCc1ccccc1	exchange of groups with methane	47	31	-5.4
C=COC(=O)CO + Cl (hydrogen chloride) = CC(Cl)OC(=O)CO	addition of hydrogen chloride to the C=C bond	-72	-27	4.7
C=COC(=O)CO + C=CC=C (1,3-butadiene) = O=C(CO)OC1CC=CCC1	Diels-Alder reaction with 1,3-butadiene	-178	-115	20.2
C=COC(=O)CO + C (methane) = C=COC=O + CCO (ethanol)	exchange of groups with methane	40	31	-5.5
C=COC(=O)CO + Br (hydrogen bromide) = CC(Br)OC(=O)CO	addition of hydrogen bromide to the C=C bond	-77	-31	5.5